Calculated proton affinities (gas phase, 298.15 K, ±1.9 kJ/mol)

**COC(=N)CP(C)C**

ion formed	atom	proton affinity (kJ/mol)
COC(=N)C[PH+](C)C	P	970
COC(=[NH2+])CP(C)C	N	953
C[OH+]C(=N)CP(C)C	O	786

**C1CC2CNCC2O1**

ion formed	atom	proton affinity (kJ/mol)
C1CC2C[NH2+]CC2O1	N	951
C1CC2CNCC2[OH+]1	O	839

**NCc1cnncc1F**

ion formed	atom	proton affinity (kJ/mol)
NCc1c[nH+]ncc1F	N	932
NCc1cn[nH+]cc1F	N	919
[NH3+]Cc1cnncc1F	N	870

**COc1cn[nH]c1**

ion formed	atom	proton affinity (kJ/mol)
COc1c[nH][nH+]c1	N	903
C[OH+]c1cn[nH]c1	O	769

**CCOC1CCSCC1**

ion formed	atom	proton affinity (kJ/mol)
CCOC1CC[SH+]CC1	S	870

**Nc1c[nH]c(NO)c1**

ion formed	atom	proton affinity (kJ/mol)
[NH3+]c1c[nH]c(NO)c1	N	915
Nc1c[nH]c([NH2+]O)c1	N	869

**COC(=O)C1(N)CC1**

ion formed	atom	proton affinity (kJ/mol)
COC(=O)C1([NH3+])CC1	N	908
COC(=[OH+])C1(N)CC1	O	884

**CSC=NO**

ion formed	atom	proton affinity (kJ/mol)
CSC=[NH+]O	N	867
C[SH+]C=NO	S	789
CSC=N[OH2+]	O	757

**N#CCSC(=O)CF**

ion formed	atom	proton affinity (kJ/mol)
[NH+]#CCSC(=O)CF	N	791
N#CCSC(=[OH+])CF	O	768
N#CC[SH+]C(=O)CF	S	717

**C=CC(O)OC=CO**

ion formed	atom	proton affinity (kJ/mol)
C=CC([OH2+])OC=CO	O	831

**CC(C)(C)N1C=CCC1**

ion formed	atom	proton affinity (kJ/mol)
CC(C)(C)[NH+]1C=CCC1	N	962

**CN(CS)C(=O)CCl**

ion formed	atom	proton affinity (kJ/mol)
CN(CS)C(=[OH+])CCl	O	880